## Computed conformers of CC(=O)NCOC(=O)CC(=O)O (gas phase, atoms numbered as in the SMILES, hydrogens last, ±0.004 eV)

conformer	shape	ΔE (eV)
1	C1-C2-N4-C5 163°; C2-N4-C5-O6 -77°; N4-C5-O6-C7 -66°; C5-O6-C7-O8 -10°; O6-C7-C9-C10 -82°	0.000
2	C1-C2-N4-C5 -176°; C2-N4-C5-O6 90°; N4-C5-O6-C7 69°; C5-O6-C7-O8 0°; O6-C7-C9-C10 -174°; hydrogen bond O12-H···O8 1.75 Å	0.042
3	C1-C2-N4-C5 176°; C2-N4-C5-O6 -90°; N4-C5-O6-C7 -68°; C5-O6-C7-O8 1°; O6-C7-C9-C10 -175°	0.049
4	C1-C2-N4-C5 172°; C2-N4-C5-O6 -86°; N4-C5-O6-C7 -66°; C5-O6-C7-O8 -3°; O6-C7-C9-C10 -55°	0.051
5	C1-C2-N4-C5 178°; C2-N4-C5-O6 -84°; N4-C5-O6-C7 172°; C5-O6-C7-O8 4°; O6-C7-C9-C10 -168°; hydrogen bond O12-H···O8 1.75 Å	0.123